Heats of reaction (computed, isolated molecules, 298.15 K, ±2 kJ/mol)

| reaction | type | ΔH (kJ/mol) | ΔG (kJ/mol) |
| --- | --- | --- | --- |
| C=C(C)CC=CCCl + bromine (BrBr) = C=C(C)CC(Br)C(Br)CCl | addition of bromine to the C=C bond | -124 | -72 |
| C=CC=CCBr + hydrogen bromide (Br) = C=CC(Br)CCBr | addition of hydrogen bromide to the C=C bond | -56 | -10 |
| C=CC=CCC(C)(C)C + hydrogen ([H][H]) = CCC=CCC(C)(C)C | hydrogenation of the C=C bond | -109 | -73 |